Geometry and vibrations, computed (isolated molecules, Å, at the energy minimum)

NC(=O)c1cccc(COc2ccccc2)c1, C14H13NO2

30
C14H13NO2
N 0.8427 -1.5181 2.8610
C 1.4809 -0.3236 3.0298
O 2.0025 -0.0104 4.0833
C 1.5222 0.5716 1.8309
C 1.7649 1.9266 2.0442
C 1.7879 2.8012 0.9668
C 1.5735 2.3251 -0.3228
C 1.3533 0.9690 -0.5461
C 1.1652 0.4576 -1.9536
O 0.5511 -0.8160 -2.0133
C -0.7737 -0.8999 -1.6936
C -1.3169 -2.1846 -1.7377
C -2.6550 -2.3803 -1.4361
C -3.4654 -1.3021 -1.0851
C -2.9169 -0.0291 -1.0410
C -1.5718 0.1844 -1.3410
C 1.3307 0.0954 0.5356
H 0.1832 -1.6371 2.1146
H 0.7056 -2.0623 3.6940
H 1.9272 2.2698 3.0555
H 1.9638 3.8550 1.1295
H 1.5793 3.0132 -1.1593
H 0.6024 1.1831 -2.5473
H 2.1329 0.3150 -2.4322
H -0.6756 -3.0082 -2.0173
H -3.0681 -3.3783 -1.4780
H -4.5080 -1.4559 -0.8489
H -3.5312 0.8159 -0.7637
H -1.1649 1.1817 -1.2765
H 1.1780 -0.9586 0.3482

Vibrational wavenumbers, cm⁻¹: 19, 28, 51, 64, 117, 150, 192, 206, 273, 285, 341, 374, 391, 412, 419, 461, 497, 505, 519, 550, 567, 616, 624, 648, 699, 704, 731, 757, 766, 798, 826, 834, 902, 911, 929, 947, 979, 998, 1007, 1014, 1017, 1042, 1048, 1079, 1092, 1106, 1118, 1144, 1171, 1183, 1196, 1233, 1260, 1290, 1310, 1341, 1346, 1359, 1388, 1403, 1469, 1491, 1506, 1523, 1533, 1628, 1638, 1639, 1650, 1658, 1758, 3030, 3099, 3168, 3185, 3192, 3194, 3197, 3204, 3212, 3215, 3220, 3595, 3726
Zero-point energy: 151.5 kcal/mol
Entropy at 298.15 K (vibrations below 60 cm^-1 counted as 60): 501.7 J/(mol K)
Rotational constants (GHz): 0.717, 0.314, 0.261

FC(F)(F)C1CCCCCC1, C8H13F3

24
C8H13F3
F -0.7641 -1.5964 3.0239
C -0.2219 -1.7952 1.8135
F 0.7209 -2.7364 1.9653
F -1.1829 -2.3285 1.0428
C 0.3438 -0.5196 1.2320
C 1.1340 -0.8418 -0.0390
C 1.5343 0.3833 -0.8640
C 0.4850 0.7893 -1.8964
C -0.7911 1.3991 -1.3296
C -1.5004 0.5650 -0.2650
C -0.7610 0.5371 1.0754
H 1.0424 -0.1650 1.9934
H 2.0243 -1.3973 0.2528
H 0.5487 -1.5130 -0.6719
H 1.7654 1.2265 -0.2060
H 2.4582 0.1503 -1.3946
H 0.2278 -0.0975 -2.4833
H 0.9281 1.5022 -2.5947
H -1.4801 1.5823 -2.1565
H -0.5604 2.3787 -0.8992
H -2.4847 1.0031 -0.0932
H -1.6786 -0.4486 -0.6297
H -1.4749 0.4030 1.8882
H -0.3128 1.5191 1.2358

Vibrational wavenumbers, cm⁻¹: 64, 77, 146, 209, 224, 273, 278, 322, 344, 402, 437, 491, 520, 567, 589, 663, 748, 793, 834, 859, 865, 889, 975, 983, 1003, 1046, 1048, 1094, 1117, 1140, 1174, 1201, 1214, 1231, 1240, 1260, 1298, 1312, 1328, 1359, 1371, 1378, 1389, 1399, 1404, 1407, 1432, 1489, 1494, 1495, 1499, 1512, 1514, 3014, 3018, 3024, 3040, 3042, 3045, 3057, 3065, 3070, 3076, 3086, 3093, 3099
Zero-point energy: 128.8 kcal/mol
Entropy at 298.15 K (vibrations below 60 cm^-1 counted as 60): 413.2 J/(mol K)
Rotational constants (GHz): 1.997, 0.735, 0.636

COC/N=C/C=C/c1ccc(N)cc1, C11H14N2O

28
C11H14N2O
C -3.1232 -3.5255 1.9184
O -2.7975 -2.6149 2.9505
C -3.4002 -1.3575 2.7658
N -2.7419 -0.4379 1.8642
C -1.5707 -0.7294 1.4500
C -0.8441 0.1634 0.5678
C 0.3997 -0.1273 0.1465
C 1.2433 0.6788 -0.7288
C 2.5604 0.2784 -0.9694
C 3.4101 1.0172 -1.7791
C 2.9615 2.1922 -2.3823
N 3.7864 2.9153 -3.2412
C 1.6397 2.5960 -2.1608
C 0.8011 1.8543 -1.3491
H -2.6158 -4.4590 2.1429
H -2.7967 -3.1657 0.9397
H -4.2016 -3.7007 1.8854
H -4.4256 -1.4852 2.4059
H -3.4354 -0.8821 3.7457
H -1.0691 -1.6533 1.7487
H -1.3544 1.0731 0.2791
H 0.8443 -1.0549 0.4960
H 2.9280 -0.6282 -0.5058
H 4.4255 0.6826 -1.9473
H 3.5462 3.8882 -3.3298
H 4.7713 2.7911 -3.0774
H 1.2729 3.4969 -2.6357
H -0.2144 2.1939 -1.1998

Vibrational wavenumbers, cm⁻¹: 29, 40, 60, 89, 126, 141, 166, 190, 258, 279, 290, 296, 345, 389, 404, 422, 424, 506, 521, 555, 612, 651, 696, 732, 803, 825, 833, 865, 870, 946, 954, 972, 981, 1006, 1021, 1031, 1088, 1090, 1146, 1154, 1183, 1188, 1198, 1229, 1237, 1280, 1313, 1326, 1332, 1338, 1360, 1376, 1412, 1472, 1477, 1498, 1502, 1520, 1558, 1624, 1654, 1671, 1671, 1692, 3009, 3020, 3059, 3070, 3091, 3133, 3142, 3169, 3172, 3183, 3186, 3198, 3570, 3673
Zero-point energy: 146.7 kcal/mol
Entropy at 298.15 K (vibrations below 60 cm^-1 counted as 60): 494.2 J/(mol K)
Rotational constants (GHz): 2.779, 0.198, 0.189